Enthalpies of isomers (calculated, gas phase, 298.15 K):

C14H16ClN5O3 (±1.4 kJ/mol):

isomer	enthalpy above the lowest of these (kJ/mol)
OCc1nc(OCC/C=C/c2ncno2)ncc1N[C@H]1C[C@H]1Cl	1.5
OCc1nc(OCC/C=C\c2ncno2)ncc1N[C@H]1C[C@H]1Cl	12.5
OCc1nc(OCC/C=C\c2ncno2)ncc1N[C@H]1C[C@@H]1Cl	7.0
OCc1nc(OCC/C=C/c2ncno2)ncc1N[C@H]1C[C@@H]1Cl	0.0

C8H15F2N (±2 kJ/mol):

isomer	enthalpy above the lowest of these (kJ/mol)
CN(C)[C@H]1CC[C@H](C(F)F)C1	0.0
C/N=C(\CC(C)(C)C)C(F)F	13.2

C8H16O3S2 (±2 kJ/mol):

isomer	enthalpy above the lowest of these (kJ/mol)
C[C@]1(S(C)(=O)=O)C[C@@H](CCO)CS1	26.9
CCO[C@H]1C[C@H](S(C)(=O)=O)CCS1	45.1
CC(C)(C)CSC(=O)CS(C)(=O)=O	0.0

C7H14O2 (±0.8 kJ/mol):

isomer	enthalpy above the lowest of these (kJ/mol)
CC(C)(C)CO/C=C/O	16.3
CC(C)(C)CO/C=C\O	0.0

C7H14O2S (±0.8 kJ/mol):

isomer	enthalpy above the lowest of these (kJ/mol)
CC(C)/C=C/[C@H](O)[S@](C)=O	3.3
CC(C)/C=C\[C@H](O)[S@](C)=O	10.5
CC(C)/C=C\[C@H](O)[S@@](C)=O	4.0
CC(C)/C=C/[C@H](O)[S@@](C)=O	0.0

C5H9NO2S (±0.8 kJ/mol):

isomer	enthalpy above the lowest of these (kJ/mol)
O[C@H]1C[C@H]2SCN[C@@H]2O1	61.3
O[C@H]1C[C@@H]2SCN[C@H]2O1	63.7
O[C@H]1C[C@H]2SCN[C@H]2O1	2.3
O[C@H]1C[C@@H]2SCN[C@@H]2O1	0.0